# Computed conformers of CC(=O)N[C@H]1C[C@H]1[SiH3] (isolated molecules, atoms numbered as in the SMILES, hydrogens last, ±0.1 kcal/mol)

conformer: shape, ΔE (kcal/mol)
- 1: C1-C2-N4-C5 -173°; C2-N4-C5-C6 -162°, 0.00
- 2: C1-C2-N4-C5 176°; C2-N4-C5-C6 69°, 0.48
- 3: C1-C2-N4-C5 174°; C2-N4-C5-C6 69°, 0.49
- 4: C1-C2-N4-C5 10°; C2-N4-C5-C6 -162°, 1.03
- 5: C1-C2-N4-C5 -14°; C2-N4-C5-C6 77°, 1.44

19
CC(=O)N[C@H]1C[C@H]1[SiH3] conformer 1, 0.00 kcal/mol
C -1.50 -2.32 -0.93
C -0.76 -1.53 0.11
O -1.05 -1.56 1.29
N 0.28 -0.77 -0.36
C 1.15 -0.10 0.56
C 1.99 1.01 0.03
C 0.83 1.32 0.95
Si -0.69 2.14 0.27
H -2.57 -2.26 -0.72
H -1.21 -3.37 -0.85
H -1.30 -1.98 -1.95
H 0.58 -0.91 -1.30
H 1.57 -0.73 1.33
H 1.87 1.27 -1.02
H 3.00 1.11 0.41
H 1.10 1.57 1.97
H -1.92 1.47 0.72
H -0.64 2.10 -1.21
H -0.72 3.55 0.70

19
CC(=O)N[C@H]1C[C@H]1[SiH3] conformer 2, 0.48 kcal/mol
C -0.99 0.88 2.65
C -1.21 0.81 1.16
O -1.88 1.62 0.56
N -0.56 -0.22 0.52
C -0.75 -0.46 -0.88
C -0.20 0.53 -1.84
C 0.48 -0.82 -1.69
Si 2.15 -0.92 -0.88
H -1.96 0.83 3.14
H -0.54 1.84 2.89
H -0.35 0.08 3.03
H -0.17 -0.95 1.09
H -1.67 -0.95 -1.14
H -0.77 0.71 -2.74
H 0.29 1.39 -1.42
H 0.30 -1.52 -2.49
H 2.51 0.38 -0.27
H 3.17 -1.28 -1.89
H 2.16 -1.95 0.18

19
CC(=O)N[C@H]1C[C@H]1[SiH3] conformer 3, 0.49 kcal/mol
C 1.01 1.74 2.17
C 0.16 1.59 0.93
O -0.13 2.54 0.22
N -0.26 0.32 0.67
C -1.17 0.03 -0.39
C -0.69 0.21 -1.79
C -0.89 -1.19 -1.24
Si 0.58 -2.26 -0.87
H 0.39 2.15 2.97
H 1.80 2.45 1.97
H 1.44 0.80 2.51
H -0.12 -0.38 1.38
H -2.21 0.27 -0.20
H 0.32 0.56 -1.92
H -1.40 0.57 -2.52
H -1.78 -1.71 -1.58
H 0.52 -2.78 0.51
H 1.83 -1.49 -1.02
H 0.60 -3.41 -1.80

19
CC(=O)N[C@H]1C[C@H]1[SiH3] conformer 4, 1.03 kcal/mol
C -0.29 -1.64 1.63
C -1.43 -0.76 1.18
O -2.44 -0.59 1.84
N -1.28 -0.16 -0.05
C -0.24 -0.45 -0.98
C 0.02 0.54 -2.06
C 1.04 0.36 -0.95
Si 1.27 1.73 0.28
H 0.66 -1.13 1.52
H -0.27 -2.55 1.03
H -0.46 -1.90 2.67
H -2.11 0.30 -0.38
H -0.13 -1.49 -1.25
H -0.57 1.45 -2.04
H 0.26 0.17 -3.04
H 1.93 -0.20 -1.23
H 2.49 2.49 -0.08
H 1.44 1.20 1.65
H 0.11 2.64 0.24